**Calculated bond dissociation enthalpy by substituent (isolated molecules, 298.15 K, ±2 kJ/mol)**

substituent: molecule | product | bond dissociation enthalpy (kJ/mol)
tert-butyl: CC(C)(C)CC(N)Cc1ccccc1 | CC(C)(C)CC([NH])Cc1ccccc1 + [H] | 419.2
trifluoromethyl: NC(Cc1ccccc1)CC(F)(F)F | [NH]C(Cc1ccccc1)CC(F)(F)F + [H] | 426.0
bromo: NC(CBr)Cc1ccccc1 | [NH]C(CBr)Cc1ccccc1 + [H] | 427.1
ethyl: CCCC(N)Cc1ccccc1 | CCCC([NH])Cc1ccccc1 + [H] | 420.7
nitro: NC(Cc1ccccc1)C[N+](=O)[O-] | [NH]C(Cc1ccccc1)C[N+](=O)[O-] + [H] | 428.5
acetyl: CC(=O)CC(N)Cc1ccccc1 | CC(=O)CC([NH])Cc1ccccc1 + [H] | 423.8
methylsulfonyl: CS(=O)(=O)CC(N)Cc1ccccc1 | CS(=O)(=O)CC([NH])Cc1ccccc1 + [H] | 425.2
chloro: NC(CCl)Cc1ccccc1 | [NH]C(CCl)Cc1ccccc1 + [H] | 424.5

methoxycarbonyl: COC(=O)C(C)CCC(N)=O | C[CH]C(=O)OC + [CH2]CC(N)=O | 352.9
cyclopropyl: CC(CCC(N)=O)C1CC1 | C[CH]C1CC1 + [CH2]CC(N)=O | 364.7
H: CCCCC(N)=O | [CH2]C + [CH2]CC(N)=O | 371.9
benzyl: CC(CCC(N)=O)Cc1ccccc1 | C[CH]Cc1ccccc1 + [CH2]CC(N)=O | 374.7
methylthio: CSC(C)CCC(N)=O | C[CH]SC + [CH2]CC(N)=O | 349.7
methyl: CC(C)CCC(N)=O | C[CH]C + [CH2]CC(N)=O | 366.5
amino: CC(N)CCC(N)=O | C[CH]N + [CH2]CC(N)=O | 351.2
dimethoxyphosphoryl: COP(=O)(OC)C(C)CCC(N)=O | C[CH]P(=O)(OC)OC + [CH2]CC(N)=O | 382.4

fluoromethyl: C[N+](C)([O-])CCCF | [CH2][N+](C)(C)[O-] + [CH2]CF | 384.4
formyl: C[N+](C)([O-])CCC=O | [CH2][N+](C)(C)[O-] + [CH2]C=O | 355.3
2-thienyl: C[N+](C)([O-])CCc1cccs1 | [CH2][N+](C)(C)[O-] + [CH2]c1cccs1 | 318.5
fluoro: C[N+](C)([O-])CCF | [CH2][N+](C)(C)[O-] + [CH2]F | 389.0
dimethylamino: CN(C)CC[N+](C)(C)[O-] | [CH2]N(C)C + [CH2][N+](C)(C)[O-] | 344.8
chloromethyl: C[N+](C)([O-])CCCCl | [CH2][N+](C)(C)[O-] + [CH2]CCl | 379.6
4-methoxyphenyl: COc1ccc(CC[N+](C)(C)[O-])cc1 | [CH2]c1ccc(OC)cc1 + [CH2][N+](C)(C)[O-] | 327.9
4-cyanophenyl: C[N+](C)([O-])CCc1ccc(C#N)cc1 | [CH2][N+](C)(C)[O-] + [CH2]c1ccc(C#N)cc1 | 326.8